Computed enthalpies of isomers (gas phase, 298.15 K)

**C16H18N2O6 (±1.4 kJ/mol)**

isomer: ΔH relative to the lowest isomer listed (kJ/mol)
- O=C(Cc1coc2cc(O)cc([N+](=O)[O-])c12)[C@H]1CC[C@H](CO)NC1: 0.0
- O=C(Cc1coc2cc(O)cc([N+](=O)[O-])c12)[C@H]1CC[C@@H](CO)NC1: 20.2

**C13H15NO3 (±1.1 kJ/mol)**

- C=CO[C@H](/C=C/c1ccc(N)cc1)OC(C)=O: 0.0
- C=CO[C@H](/C=C\c1ccc(N)cc1)OC(C)=O: 8.7

**C11H10OS (±2 kJ/mol)**

- OCc1ccc(-c2cccs2)cc1: 0.0
- COc1ccc(-c2cccs2)cc1: 25.9

**C8H10F2N2O (±2 kJ/mol)**

- C[C@H](OCc1cnccn1)C(F)F: 0.0
- FC(F)c1coc2c1CCNCN2: 14.3
- NNc1ccccc1C(F)(F)CO: 17.3

**C8H12O3 (±0.9 kJ/mol)**

- C=C[C@H]1C[C@H](C(=O)OC)CO1: 0.0
- C=C[C@H]1C[C@@H](C(=O)OC)CO1: 2.2

**C12H25N7S (±1.3 kJ/mol)**

- CN[C@]1(N)C[C@@H](N)CSC[C@H]1CNCNc1ccn[nH]1: 0.0
- CN[C@]1(N)C[C@H](N)CSC[C@@H]1CNCNc1ccn[nH]1: 2.2
- CN[C@]1(N)C[C@H](N)CSC[C@H]1CNCNc1ccn[nH]1: 6.8
- CN[C@]1(N)C[C@@H](N)CSC[C@@H]1CNCNc1ccn[nH]1: 18.4

**C8H14O3 (±0.9 kJ/mol)**

- CC(C)(C)[C@H]1C[C@@H](O)C(=O)O1: 0.0
- CC(C)(C)[C@H]1C[C@H](O)C(=O)O1: 4.8

**C8H12S2 (±1.9 kJ/mol)**

- CSc1ccc(C(C)C)s1: 0.0
- C#C[C@H]1CCC[C@@H](SC)S1: 157.0